Isomers, computed (isolated molecules, 298.15 K):

C12H18N4 (±1.1 kJ/mol)

isomer: ΔH relative to the lowest isomer listed (kJ/mol)
NN[C@@H]1CCCC[C@@H]1/N=C/c1ccncc1: 5
NN[C@@H]1CCCC[C@H]1/N=C\c1ccncc1: 39
NN[C@@H]1CCCC[C@@H]1/N=C\c1ccncc1: 33
NN[C@@H]1CCCC[C@H]1/N=C/c1ccncc1: 0

C14H19NO2 (±1.1 kJ/mol)

CC(=O)O[C@@H]1CCC[C@H](Cc2ccccc2)N1: 4
CC(=O)O[C@@H]1CCC[C@@H](Cc2ccccc2)N1: 0

C13H23N7O2S2 (±1.4 kJ/mol)

CN(C)c1cnnc(C#C[C@@](C)(CCN)[C@@](S)(NN)S(N)(=O)=O)c1: 0
CN(C)c1cnnc(C#C[C@@](C)(CCN)[C@](S)(NN)S(N)(=O)=O)c1: 6

C15H23NOSi (±1.2 kJ/mol)

C=C[C@@H](N/C=C\c1ccc(OC)cc1)[Si](C)(C)C: 0
C=C[C@@H](N/C=C/c1ccc(OC)cc1)[Si](C)(C)C: 2

C7H13NOS (±0.8 kJ/mol)

CS[C@@H]1C(=O)N[C@H]1C(C)C: 0
CS[C@@H]1C(=O)N[C@@H]1C(C)C: 6

C18H32N2O (±1.3 kJ/mol)

O=C(C[C@@H]1CC[C@@H]2CCCN[C@@H]2CC1)N1CCCCCC1: 27
O=C(C[C@@H]1CC[C@H]2CCCN[C@H]2CC1)N1CCCCCC1: 14
O=C(C[C@@H]1CC[C@H]2CCCN[C@@H]2CC1)N1CCCCCC1: 0
O=C(C[C@@H]1CC[C@@H]2CCCN[C@H]2CC1)N1CCCCCC1: 0

C6H9F3O (±1.9 kJ/mol)

FC(F)(F)OCCC1CC1: 116
FC(F)(F)OC1CCCC1: 23
CC(=O)[C@@H](C)CC(F)(F)F: 5
CC(=O)C[C@@H](C)C(F)(F)F: 0
C[C@@H]1C[C@@H](C(F)(F)F)CO1: 38
CO[C@@]1(C(F)F)CC[C@@H]1F: 192
FC(F)(F)[C@@H]1CCCOC1: 42
C[C@@H]1[C@@H](C(F)F)OC[C@@H]1F: 97

C10H10ClNO2 (±3 kJ/mol)

O=N[C@@H](C[C@@H]1CO1)c1ccc(Cl)cc1: 306
O=C(CCO)/N=C/c1ccc(Cl)cc1: 0
N#C[C@@](O)(CCCl)Oc1ccccc1: 34
O=C1N[C@@H](c2ccc(Cl)cc2)[C@@H]1CO: 0
CC(=O)C/C(=N\O)c1ccc(Cl)cc1: 104